Computed vibrations (isolated molecules, harmonic)

Cl/C=C\C1CC1, C5H7Cl

Frequencies (harmonic, cm-1): 61, 154, 245, 311, 510, 589, 725, 741, 786, 834, 894, 916, 941, 970, 1055, 1079, 1136, 1154, 1206, 1222, 1266, 1328, 1413, 1476, 1513, 1685, 3147, 3151, 3153, 3201, 3233, 3234, 3248
Zero-point energy: 66.6 kcal/mol
Entropy at 298.15 K (vibrations below 60 cm^-1 counted as 60): 336.7 J/(mol K)
Rotational constants (GHz): 8.069, 1.362, 1.283

O/N=C/c1cncnc1NCc1ccnnc1, C10H10N6O

Frequencies (harmonic, cm-1): 14, 27, 41, 105, 136, 166, 172, 177, 245, 252, 301, 343, 378, 378, 379, 443, 448, 479, 537, 591, 594, 600, 660, 678, 704, 758, 803, 806, 836, 851, 928, 946, 948, 979, 992, 1005, 1007, 1016, 1028, 1070, 1110, 1127, 1155, 1181, 1206, 1247, 1274, 1288, 1306, 1316, 1325, 1352, 1388, 1418, 1428, 1456, 1468, 1482, 1485, 1553, 1602, 1630, 1640, 1642, 1676, 3060, 3107, 3122, 3159, 3167, 3189, 3189, 3205, 3547, 3840
Zero-point energy: 128.9 kcal/mol
Entropy at 298.15 K (vibrations below 60 cm^-1 counted as 60): 499.0 J/(mol K)
Rotational constants (GHz): 0.741, 0.285, 0.235

CC[C@H]1C[C@@H](C)C1, C7H14

Frequencies (harmonic, cm-1): 82, 105, 186, 231, 240, 304, 388, 410, 432, 581, 765, 792, 810, 904, 910, 947, 960, 981, 997, 1034, 1098, 1128, 1152, 1167, 1208, 1229, 1247, 1264, 1268, 1297, 1311, 1346, 1378, 1405, 1414, 1420, 1478, 1492, 1502, 1502, 1507, 1508, 1513, 3018, 3025, 3031, 3033, 3035, 3039, 3049, 3060, 3099, 3102, 3105, 3108, 3112, 3114
Zero-point energy: 122.7 kcal/mol
Entropy at 298.15 K (vibrations below 60 cm^-1 counted as 60): 365.1 J/(mol K)
Rotational constants (GHz): 6.586, 1.374, 1.263

CC[C@H]1C[C@H](C)C1, C7H14

Frequencies (harmonic, cm-1): 91, 113, 176, 239, 252, 320, 330, 418, 439, 655, 783, 808, 820, 884, 911, 943, 955, 979, 1005, 1033, 1061, 1127, 1140, 1153, 1210, 1226, 1247, 1273, 1275, 1282, 1310, 1346, 1372, 1404, 1415, 1416, 1476, 1492, 1500, 1503, 1507, 1508, 1513, 3017, 3026, 3033, 3041, 3043, 3047, 3060, 3068, 3100, 3101, 3105, 3105, 3108, 3113
Zero-point energy: 122.8 kcal/mol
Entropy at 298.15 K (vibrations below 60 cm^-1 counted as 60): 363.3 J/(mol K)
Rotational constants (GHz): 6.075, 1.452, 1.340

C[Si](C)(C)COc1ncncn1, C7H13N3OSi

Frequencies (harmonic, cm-1): 30, 37, 68, 109, 141, 157, 161, 163, 176, 189, 206, 229, 235, 288, 375, 484, 568, 603, 642, 678, 681, 700, 706, 718, 727, 786, 820, 843, 867, 885, 888, 892, 991, 1002, 1046, 1056, 1172, 1196, 1245, 1290, 1291, 1296, 1300, 1314, 1398, 1425, 1458, 1460, 1462, 1464, 1470, 1472, 1479, 1492, 1594, 1618, 3029, 3030, 3030, 3037, 3087, 3111, 3112, 3113, 3114, 3118, 3120, 3189, 3192
Zero-point energy: 124.8 kcal/mol
Entropy at 298.15 K (vibrations below 60 cm^-1 counted as 60): 496.3 J/(mol K)
Rotational constants (GHz): 2.073, 0.365, 0.345

CC(=O)O/C=C\Cc1ccccc1, C11H12O2

Frequencies (harmonic, cm-1): 14, 19, 29, 70, 96, 128, 158, 232, 271, 353, 410, 411, 450, 486, 584, 596, 624, 630, 655, 710, 756, 766, 839, 858, 909, 928, 952, 959, 987, 995, 1004, 1019, 1049, 1052, 1071, 1097, 1118, 1172, 1199, 1218, 1226, 1263, 1270, 1317, 1340, 1365, 1403, 1417, 1480, 1485, 1487, 1491, 1532, 1633, 1654, 1726, 1817, 3048, 3067, 3099, 3142, 3170, 3172, 3184, 3186, 3186, 3195, 3207, 3244
Zero-point energy: 128.2 kcal/mol
Entropy at 298.15 K (vibrations below 60 cm^-1 counted as 60): 470.9 J/(mol K)
Rotational constants (GHz): 2.081, 0.322, 0.304